## Calculated bonds broken and formed (gas phase, 298.15 K, bond dissociation enthalpies in kcal/mol, ±0.6 kcal/mol)

CC(=O)Nc1cccc(C(=O)O)c1 + chlorine, ClCl -> hydrogen chloride, Cl + CC(=O)Nc1cccc(C(=O)O)c1Cl; broken H-C in CC(=O)Nc1cccc(C(=O)O)c1 114.4, Cl-Cl in chlorine, ClCl 57.8; formed H-Cl in hydrogen chloride, Cl 103.0, C-Cl in CC(=O)Nc1cccc(C(=O)O)c1Cl 93.8; ΔH 172.2 - 196.8 = -24.6 kcal/mol

COc1ncc(SC)cn1 + hydrogen sulfide, S -> methanethiol, CS + CSc1cnc(O)nc1; broken C-O in COc1ncc(SC)cn1 73.0, S-H in hydrogen sulfide, S 90.9; formed C-S in methanethiol, CS 74.4, O-H in CSc1cnc(O)nc1 96.2; ΔH 163.9 - 170.6 = -6.7 kcal/mol

N#CC(Cc1ccc(C(F)(F)F)cc1)C1CO1 + hydrogen, [H][H] -> CC(C#N)C1CO1 + trifluoromethylbenzene, FC(F)(F)c1ccccc1; broken C-C in N#CC(Cc1ccc(C(F)(F)F)cc1)C1CO1 105.1, H-H in hydrogen, [H][H] 104.1; formed C-H in CC(C#N)C1CO1 103.3, C-H in trifluoromethylbenzene, FC(F)(F)c1ccccc1 113.1; ΔH 209.2 - 216.4 = -7.2 kcal/mol

NCc1coc(C(N)=O)n1 + bromine, BrBr -> NC(=O)c1nc(Br)co1 + NCBr; broken C-C in NCc1coc(C(N)=O)n1 103.9, Br-Br in bromine, BrBr 46.0; formed C-Br in NC(=O)c1nc(Br)co1 85.2, C-Br in NCBr 68.1; ΔH 149.9 - 153.3 = -3.4 kcal/mol